Bond strengths of COCC(=O)C=CCS (calculated, isolated molecules, 298.15 K, machine-learned potential, ±0.5 kcal/mol)

bond: radicals formed; bond dissociation enthalpy (kcal/mol)
C-S: [CH2]C=CC(=O)COC + [SH]; 56.5
C-H: COCC(=O)C=C[CH]S + [H]; 78.0
C-O: C[O] + [CH2]C(=O)C=CCS; 78.2
C-C: [CH2]OC + O=[C]C=CCS; 78.3
C-O: [CH3] + [O]CC(=O)C=CCS; 83.1
C-H: CO[CH]C(=O)C=CCS + [H]; 84.1
S-H: COCC(=O)C=CC[S] + [H]; 87.8
C-C: [CH]=CC(=O)COC + [CH2]S; 95.5
C-C: COC[C]=O + [CH]=CCS; 96.2
C-H: [CH2]OCC(=O)C=CCS + [H]; 96.7
C-H: COCC(=O)C=[C]CS + [H]; 107.9
C-H: COCC(=O)[C]=CCS + [H]; 109.4